**Tautomers, calculated (isolated molecules, 298.15 K, ±0.3 to 0.9 kcal/mol)**

| tautomer A | tautomer B | ΔH (A to B) (kcal/mol) | ΔG (A to B) (kcal/mol) |
| --- | --- | --- | --- |
| N=C(O)CC[SiH3] | NC(=O)CC[SiH3] | -12.0 | -11.7 |
| NC(O)=CC[SiH3] | NC(=O)CC[SiH3] | -22.7 | -22.4 |
| COC(=O)c1cc(CCCCC2CCCC2=C(O)OC)cs1 | COC(=O)c1cc(CCCCC2CCCC2C(=O)OC)cs1 | -28.7 | -27.5 |
| O=c1ccc(C2CC2)c[nH]1 | Oc1ccc(C2CC2)cn1 | -0.7 | -0.6 |
| C=C(O)Oc1cccc(N=C(O)C=CO)c1 | CC(=O)Oc1cccc(NC(=O)CC=O)c1 | -33.6 | -35.1 |
| C=C(O)Oc1cccc(N=C(O)CC=O)c1 | CC(=O)Oc1cccc(NC(=O)CC=O)c1 | -37.5 | -38.0 |
| C=C(O)Oc1cccc(NC(=O)C=CO)c1 | CC(=O)Oc1cccc(NC(=O)CC=O)c1 | -22.6 | -24.0 |
| CC(=O)Oc1cccc(N=C(O)C=CO)c1 | CC(=O)Oc1cccc(NC(=O)CC=O)c1 | -7.7 | -8.9 |
| C=C(O)C1C=CC2=CC=CC(=S)C2=C1 | CC(=O)c1ccc2cccc(S)c2c1 | -49.9 | -50.2 |
| C=C(O)c1ccc2cccc(S)c2c1 | CC(=O)c1ccc2cccc(S)c2c1 | -13.1 | -13.6 |
| CC(=O)c1ccc2c(c1)C(=S)C=CC2 | CC(=O)c1ccc2cccc(S)c2c1 | -14.9 | -15.0 |
| CC(O)=c1ccc2c(c1)C(=S)C=CC=2 | CC(=O)c1ccc2cccc(S)c2c1 | -31.6 | -31.5 |
| O=C1C=CCC=C1O | O=C1C=CC=CC1O | 10.5 | 10.3 |
| O=C1CC=CC=C1O | O=C1C=CC=CC1O | 9.0 | 9.1 |
| O=C1C=CCCC1=O | O=C1C=CC=CC1O | 3.4 | 3.9 |
| O=C1CC=CCC1=O | O=C1C=CC=CC1O | -0.3 | 0.4 |
| COC(O)=NCCO | COC(=O)NCCO | -18.6 | -19.2 |